# Calculated electron affinities of radicals (isolated molecules, 298.15 K, from a machine-learned potential, ±0.02 eV)

{"radical": "CCC1=CC([CH]C#N)C1", "anion": "CCC1=CC([CH-]C#N)C1", "electron_affinity_ev": 1.463}